Calculated positions (Å) and forces (eV/Å, ±0.009), distorted molecules. Atoms in the order of the SMILES, hydrogens last

O[C@@H](/C=C/S)c1ccc(F)cc1:

Energy above the relaxed shape: 0.331 eV

atom x y z Fx Fy Fz
O1 1.278 -2.079 0.004 0.398 0.388 -0.728
C2 1.089 -0.699 -0.356 -1.791 -0.417 -0.446
C3 0.524 -0.580 -1.757 -0.298 -1.175 1.570
C4 1.174 -0.031 -2.741 2.702 2.144 -1.197
S5 0.684 0.229 -4.405 -0.118 -0.251 0.245
C6 0.105 -0.062 0.623 0.512 -2.779 1.214
C7 -0.451 -0.855 1.667 0.280 1.525 -0.894
C8 -1.285 -0.242 2.591 -0.398 -0.715 0.351
C9 -1.579 1.095 2.496 0.664 0.515 -1.538
F10 -2.426 1.666 3.336 -0.426 0.190 0.649
C11 -1.041 1.873 1.463 -0.314 -1.626 1.397
C12 -0.191 1.259 0.577 0.568 1.927 -1.545
H13 1.780 -2.482 -0.729 -0.392 0.300 0.608
H14 1.997 -0.155 -0.343 1.195 0.455 0.248
H15 -0.416 -1.065 -1.913 -0.574 -0.145 -0.057
H16 2.183 0.476 -2.563 -1.398 -0.838 -0.131
H17 -0.472 -0.420 -4.252 -0.171 -0.009 -0.223
H18 -0.221 -1.891 1.736 0.105 -0.518 0.024
H19 -1.772 -0.823 3.358 0.068 -0.043 0.159
H20 -1.272 2.886 1.427 -0.304 1.540 -0.202
H21 0.260 1.885 -0.219 -0.309 -0.467 0.495

Nc1ccc(N(CCO)C(=O)O)cc1:

Energy above the relaxed shape: 5.498 eV

atom x y z Fx Fy Fz
N1 2.550 -0.604 3.506 4.514 1.611 -4.482
C2 1.888 -0.304 2.251 -0.262 -2.448 6.225
C3 2.494 0.310 1.253 -11.539 -1.360 -3.105
C4 1.531 0.562 0.138 13.492 2.764 1.962
C5 0.389 0.177 0.110 -13.602 -4.233 -1.951
N6 -0.521 0.337 -1.098 0.929 -0.230 1.230
C7 -1.000 -0.812 -1.950 9.180 -1.443 2.356
C8 -2.346 -1.112 -1.862 -2.469 -0.176 2.474
O9 -2.957 -0.427 -2.804 -4.257 1.394 -3.094
C10 -0.864 1.573 -1.426 -2.126 -1.146 -6.254
O11 -1.513 1.866 -2.483 -0.040 -0.989 1.688
O12 -0.309 2.516 -0.818 1.027 5.637 3.023
C13 -0.315 -0.492 1.139 5.114 -0.514 3.096
C14 0.581 -0.815 2.279 -6.035 0.531 -1.718
H15 2.179 -0.718 4.344 -3.460 -0.876 3.696
H16 3.415 -0.087 3.750 -0.702 -0.376 -1.177
H17 3.383 0.509 1.283 9.396 2.606 -0.150
H18 2.038 1.023 -0.645 0.168 0.815 -1.635
H19 -0.501 -0.655 -2.970 -1.321 -0.430 1.251
H20 -0.384 -1.782 -1.414 -1.326 2.568 -1.469
H21 -2.708 -0.914 -0.758 0.340 -0.569 -1.784
H22 -2.497 -2.111 -2.168 -0.238 -1.528 0.465
H23 -2.690 0.478 -2.941 0.683 0.619 0.589
H24 -0.728 3.415 -1.106 1.024 -2.713 0.410
H25 -1.335 -0.733 1.068 -0.902 -0.343 0.071
H26 -0.064 -1.246 3.186 2.412 0.828 -1.717